Computed conformers (isolated molecules, atoms numbered as in the SMILES, hydrogens last, ±0.004 eV)

CCC[C@](C)(/C(=N/O)NO)c1cnccc1C(O)O:

conformer	shape	ΔE (eV)
1	C1-C2-C3-C4 -92°; C2-C3-C4-C5 -70°; C3-C4-C6-N7 19°; C6-N7-O8-H30 -176°; C4-C6-N9-O10 -34°	0.000
2	C1-C2-C3-C4 175°; C2-C3-C4-C5 45°; C3-C4-C6-N7 -1°; C6-N7-O8-H30 174°; C4-C6-N9-O10 40°	0.031
3	C1-C2-C3-C4 -179°; C2-C3-C4-C5 70°; C3-C4-C6-N7 119°; C6-N7-O8-H30 173°; C4-C6-N9-O10 -151°; hydrogen bond O10-H···O18 1.92 Å; hydrogen bond O19-H···N7 1.87 Å	0.152
4	C1-C2-C3-C4 178°; C2-C3-C4-C5 -76°; C3-C4-C6-N7 -160°; C6-N7-O8-H30 -179°; C4-C6-N9-O10 -134°; hydrogen bond O10-H···O8 1.95 Å	0.159
5	C1-C2-C3-C4 -180°; C2-C3-C4-C5 70°; C3-C4-C6-N7 119°; C6-N7-O8-H30 -175°; C4-C6-N9-O10 -34°	0.175

C=C(C)[C@H](C=O)/C=C/Br:

conformer	shape	ΔE (eV)
1	C1-C2-C4-C5 -103°; C2-C4-C5-O6 -109°; C2-C4-C7-C8 -105°	0.000
2	C1-C2-C4-C5 -120°; C2-C4-C5-O6 -129°; C2-C4-C7-C8 -28°	0.002
3	C1-C2-C4-C5 111°; C2-C4-C5-O6 105°; C2-C4-C7-C8 -119°	0.012
4	C1-C2-C4-C5 33°; C2-C4-C5-O6 -125°; C2-C4-C7-C8 7°	0.032
5	C1-C2-C4-C5 -105°; C2-C4-C5-O6 -107°; C2-C4-C7-C8 112°	0.036

ClC1CC[C@H]2CCCC[C@@H]2CC1:

conformer	shape	ΔE (eV)
1	C4 on C5 equatorial; C11 on C10 equatorial	0.000
2	C4 on C5 equatorial; C11 on C10 equatorial	0.019
3	C4 on C5 equatorial; C11 on C10 equatorial	0.078
4	differs in other angles	0.193
5	differs in other angles	0.223

Cl[C@@H]1CC[C@@H]2CCCC[C@@H]2CC1:

conformer	shape	ΔE (eV)
1	C4 on C5 equatorial; C11 on C10 axial	0.000
2	C4 on C5 equatorial; C11 on C10 axial	0.076
3	differs in other angles	0.270
4	differs in other angles	0.313

COB(NS(=O)(=O)c1cc(Cl)ccc1C#N)OC#N:

conformer	shape	ΔE (eV)
1	C1-O2-B3-N4 177°; O2-B3-N4-S5 -8°; B3-N4-S5-O6 -44°; N4-S5-C8-C9 -122°; O2-B3-O17-C18 179°	0.000
2	C1-O2-B3-N4 -178°; O2-B3-N4-S5 7°; B3-N4-S5-O6 45°; N4-S5-C8-C9 122°; O2-B3-O17-C18 -178°	0.002
3	C1-O2-B3-N4 -175°; O2-B3-N4-S5 179°; B3-N4-S5-O6 -176°; N4-S5-C8-C9 -123°; O2-B3-O17-C18 13°	0.073
4	C1-O2-B3-N4 -9°; O2-B3-N4-S5 174°; B3-N4-S5-O6 4°; N4-S5-C8-C9 -130°; O2-B3-O17-C18 -7°	0.157
5	C1-O2-B3-N4 -5°; O2-B3-N4-S5 164°; B3-N4-S5-O6 -168°; N4-S5-C8-C9 18°; O2-B3-O17-C18 -4°	0.267

CC(=O)O/C=C/CC(C)C:

conformer	shape	ΔE (eV)
1	C1-C2-O4-C5 180°; C2-O4-C5-C6 -179°; C5-C6-C7-C8 120°; C6-C7-C8-C9 -64°	0.000
2	C1-C2-O4-C5 -180°; C2-O4-C5-C6 -178°; C5-C6-C7-C8 -114°; C6-C7-C8-C9 175°	0.016
3	C1-C2-O4-C5 -180°; C2-O4-C5-C6 179°; C5-C6-C7-C8 -115°; C6-C7-C8-C9 -62°	0.027
4	C1-C2-O4-C5 -180°; C2-O4-C5-C6 178°; C5-C6-C7-C8 11°; C6-C7-C8-C9 69°	0.063